Relaxed molecules, calculated positions (Å). Atoms in no particular order

atom x y z
C1 1.853 2.393 -0.098
H2 -0.286 -3.612 -1.207
O3 2.329 3.325 0.522
H4 -1.728 -2.525 0.746
C5 0.170 0.439 2.467
H6 0.739 0.657 -0.060
O7 -0.298 -0.644 1.749
C8 2.015 2.243 -1.589
H9 1.639 3.146 -2.066
H10 1.286 2.234 2.413
H11 -1.848 -3.260 -1.930
H12 -2.345 -0.378 1.921
C13 -1.571 -0.424 1.151
C14 -0.882 -1.594 -0.977
H15 -2.837 -1.537 -0.181
C16 -1.817 -1.577 0.213
H17 -0.034 0.444 3.528
C18 -0.843 -2.866 -1.775
H19 3.076 2.168 -1.815
O20 -0.202 -0.634 -1.279
N21 1.131 1.398 0.505
H22 -1.568 0.523 0.606
H23 -0.348 -2.697 -2.726
H24 1.495 1.375 -1.984
C25 0.876 1.400 1.868

Bonds of each atom but hydrogen, with their lengths:
C1: O3 1.216, C8 1.507, N21 1.369
O3: C1 1.216
C5: O7 1.381, H17 1.080, C25 1.334
O7: C5 1.381, C13 1.424
C8: C1 1.507, H9 1.088, H19 1.087, H24 1.086
C13: O7 1.424, H12 1.093, C16 1.507, H22 1.093
C14: C16 1.513, C18 1.502, O20 1.215
C16: H4 1.091, C13 1.507, C14 1.513, H15 1.094
C18: H2 1.091, H11 1.091, C14 1.502, H23 1.085
O20: C14 1.215
N21: C1 1.369, H6 1.011, C25 1.387
C25: C5 1.334, H10 1.077, N21 1.387

Double bonds: C1=O3, C5=C25, C14=O20

SMILES: CC(=O)CCO/C=C\NC(C)=O

Atoms in the order of the SMILES: C18, C14, O20, C16, C13, O7, C5, C25, N21, C1, C8, O3


atom x y z
F1 -1.206 2.402 -1.565
Br2 0.692 -2.935 1.435
C3 1.136 -0.970 1.644
F4 -2.155 0.525 -2.156
O5 0.958 -0.047 -1.376
C6 -0.703 0.282 0.334
C7 -0.111 0.401 -1.000
H8 -0.468 1.206 -2.990
H9 -0.825 -0.365 2.295
H10 -1.699 0.696 0.421
H11 1.922 -0.506 -0.031
C12 -0.187 -0.320 1.421
H13 1.410 -0.923 2.691
C14 -0.963 1.151 -2.024
O15 2.199 -0.597 0.900

Bonds of each atom but hydrogen, with their lengths:
F1: C14 1.355
Br2: C3 2.025
C3: Br2 2.025, C12 1.491, H13 1.083, O15 1.350
F4: C14 1.353
O5: C7 1.219
C6: C7 1.464, H10 1.082, C12 1.345
C7: O5 1.219, C6 1.464, C14 1.529
C12: C3 1.491, C6 1.345, H9 1.083
C14: F1 1.355, F4 1.353, C7 1.529, H8 1.087
O15: C3 1.350, H11 0.976

Double bonds: O5=C7, C6=C12

SMILES: O=C(/C=C\[C@H](O)Br)C(F)F

Atoms in the order of the SMILES: O5, C7, C6, C12, C3, O15, Br2, C14, F1, F4